Calculated tautomers (isolated molecules, 298.15 K, ±0.6 kcal/mol)

tautomer A: tautomer B, ΔH (A to B) (kcal/mol), ΔG (A to B) (kcal/mol), B at equilibrium (%)
CC(=O)Nc1cccc(NCCl)c1: C=C(O)Nc1cccc(NCCl)c1, 24.7, 25.2, <1
CC(=O)Nc1cccc(NCCl)c1: CC(O)=Nc1cccc(NCCl)c1, 10.9, 11.5, <1
CC(=O)Nc1cccc(NCN)c1: C=C(O)Nc1cccc(NCN)c1, 24.9, 25.5, <1
CC(=O)Nc1cccc(NCN)c1: CC(O)=Nc1cccc(NCN)c1, 10.9, 11.4, <1
CC(=O)Nc1cccc(NCO)c1: C=C(O)Nc1cccc(NCO)c1, 25.0, 25.5, <1
CC(=O)Nc1cccc(NCO)c1: CC(O)=Nc1cccc(NCO)c1, 10.7, 11.1, <1
CC(=O)Nc1cccc(NCS(C)(=O)=O)c1: CC(O)=Nc1cccc(NCS(C)(=O)=O)c1, 9.7, 10.2, <1
CC(=O)Nc1cccc(NCS(C)(=O)=O)c1: C=C(O)Nc1cccc(NCS(C)(=O)=O)c1, 23.7, 24.2, <1
CC(=O)Nc1cccc(NCc2ccccc2)c1: CC(O)=Nc1cccc(NCc2ccccc2)c1, 10.0, 10.5, <1
CC(=O)Nc1cccc(NCc2ccccc2)c1: C=C(O)Nc1cccc(NCc2ccccc2)c1, 24.7, 25.3, <1